**Tautomers, calculated (isolated molecules, 298.15 K, machine-learned potential, ±0.4 kcal/mol)**

{"tautomer_a": "N=C(O)c1cc(=N)[nH]c(F)n1", "tautomer_b": "NC(=O)c1cc(N)nc(F)n1", "delta_h_a_to_b_kcal_per_mol": -28.8, "delta_g_a_to_b_kcal_per_mol": -29.3, "b_at_equilibrium": ">99"}
{"tautomer_a": "N=c1cc(C(N)=O)[nH]c(F)n1", "tautomer_b": "NC(=O)c1cc(N)nc(F)n1", "delta_h_a_to_b_kcal_per_mol": -20.3, "delta_g_a_to_b_kcal_per_mol": -20.0, "b_at_equilibrium": ">99"}
{"tautomer_a": "N=c1cc(C(N)=O)nc(F)[nH]1", "tautomer_b": "NC(=O)c1cc(N)nc(F)n1", "delta_h_a_to_b_kcal_per_mol": -16.0, "delta_g_a_to_b_kcal_per_mol": -16.3, "b_at_equilibrium": ">99"}
{"tautomer_a": "N=C(O)c1cc(=N)nc(F)[nH]1", "tautomer_b": "NC(=O)c1cc(N)nc(F)n1", "delta_h_a_to_b_kcal_per_mol": -37.7, "delta_g_a_to_b_kcal_per_mol": -38.0, "b_at_equilibrium": ">99"}
{"tautomer_a": "O=NCc1n[nH]c(=O)o1", "tautomer_b": "ON=Cc1nnc(O)o1", "delta_h_a_to_b_kcal_per_mol": -3.0, "delta_g_a_to_b_kcal_per_mol": -2.1, "b_at_equilibrium": 97}
{"tautomer_a": "O=c1[nH]nc(C=NO)o1", "tautomer_b": "ON=Cc1nnc(O)o1", "delta_h_a_to_b_kcal_per_mol": 13.7, "delta_g_a_to_b_kcal_per_mol": 13.9, "b_at_equilibrium": "<1"}
{"tautomer_a": "O=C1N=NC(=CNO)O1", "tautomer_b": "ON=Cc1nnc(O)o1", "delta_h_a_to_b_kcal_per_mol": -13.0, "delta_g_a_to_b_kcal_per_mol": -12.7, "b_at_equilibrium": ">99"}
{"tautomer_a": "O=NCc1nnc(O)o1", "tautomer_b": "ON=Cc1nnc(O)o1", "delta_h_a_to_b_kcal_per_mol": -17.0, "delta_g_a_to_b_kcal_per_mol": -16.1, "b_at_equilibrium": ">99"}